Calculated positions (nm), displacements from the relaxed shape (nm), forces (kJ/mol/nm, ±9) and work on the way back, half of force times distance (kJ/mol), distorted molecules. Atoms in the order of the SMILES, hydrogens last

C=C[C@@H](O/C=C\Br)c1ccc(C(F)(F)F)cc1:

Positions:
C1 0.0813 0.3129 -0.0029
C2 0.1485 0.2349 -0.0893
C3 0.1060 0.0940 -0.1249
O4 0.2311 0.0153 -0.1150
C5 0.2214 -0.1104 -0.1706
C6 0.2990 -0.2078 -0.1337
Br7 0.4240 -0.1867 0.0046
C8 -0.0037 0.0282 -0.0380
C9 -0.1331 0.0425 -0.0791
C10 -0.2352 -0.0101 0.0010
C11 -0.1987 -0.0697 0.1235
C12 -0.3057 -0.1270 0.2125
F13 -0.4288 -0.0751 0.1874
F14 -0.2821 -0.1103 0.3412
F15 -0.3176 -0.2672 0.1937
C16 -0.0698 -0.0798 0.1648
C17 0.0323 -0.0254 0.0834
H18 -0.0091 0.2716 0.0540
H19 0.1126 0.4133 0.0183
H20 0.2305 0.2708 -0.1399
H21 0.0725 0.0944 -0.2267
H22 0.1465 -0.1214 -0.2499
H23 0.2948 -0.3043 -0.1798
H24 -0.1601 0.0889 -0.1736
H25 -0.3368 -0.0065 -0.0276
H26 -0.0390 -0.1223 0.2560
H27 0.1346 -0.0313 0.1104

Displacements:
C1 0.0025 0.0034 -0.0018
C2 0.0045 0.0013 -0.0004
C3 -0.0010 0.0012 0.0005
O4 0.0028 -0.0018 0.0011
C5 0.0016 -0.0036 -0.0006
C6 0.0010 -0.0003 -0.0011
Br7 0.0002 0.0045 -0.0007
C8 -0.0027 -0.0049 0.0008
C9 0.0010 0.0024 -0.0008
C10 -0.0006 0.0010 -0.0019
C11 0.0024 0.0002 -0.0007
C12 0.0019 0.0029 0.0015
F13 -0.0009 0.0018 0.0006
F14 -0.0005 0.0019 0.0002
F15 0.0010 -0.0051 0.0023
C16 -0.0018 -0.0018 0.0006
C17 0.0005 0.0010 0.0005
H18 -0.0017 -0.0011 0.0011
H19 0.0019 0.0026 -0.0002
H20 -0.0001 -0.0013 0.0016
H21 -0.0013 0.0033 0.0032
H22 -0.0002 -0.0004 -0.0010
H23 0.0013 -0.0006 0.0008
H24 -0.0003 0.0030 -0.0006
H25 0.0013 -0.0012 0.0001
H26 0.0038 0.0018 -0.0026
H27 -0.0009 0.0014 -0.0025

Forces:
C1 -1008 -1421 470
C2 -2565 -626 1631
C3 941 -746 1137
O4 -1011 -22 -508
C5 -1305 2197 -421
C6 954 -1198 514
Br7 25 -75 -7
C8 2192 1729 -820
C9 -1869 -613 72
C10 1432 -121 633
C11 -1886 -46 -340
C12 -1053 -1582 -660
F13 920 -439 47
F14 168 63 173
F15 140 2066 167
C16 2108 971 -1027
C17 -1594 -827 309
H18 1387 726 -898
H19 42 237 19
H20 1711 640 -1062
H21 -98 -164 -786
H22 302 -85 276
H23 69 -201 -48
H24 230 -29 118
H25 -803 112 -224
H26 -125 -515 966
H27 696 -31 268

Work:
C1 4.1
C2 6.5
C3 0.6
O4 1.7
C5 4.9
C6 -0.4
Br7 0.2
C8 7.5
C9 1.7
C10 1.1
C11 2.1
C12 3.8
F13 0.8
F14 0.0
F15 5.0
C16 3.1
C17 0.7
H18 2.1
H19 -0.3
H20 1.4
H21 1.5
H22 0.2
H23 -0.1
H24 0.1
H25 0.6
H26 2.0
H27 0.7

Sum of the work: 51.4 kJ/mol. Energy above the relaxed shape: 52.5 kJ/mol

N#CCC(=O)O/N=C/c1ccc(N)cc1:

Positions:
N1 -0.1203 -0.1872 0.3219
C2 -0.1892 -0.1084 0.3036
C3 -0.2910 0.0067 0.2809
C4 -0.3789 -0.0133 0.1582
O5 -0.4976 -0.0251 0.1643
O6 -0.3186 -0.0153 0.0369
N7 -0.1780 0.0049 0.0442
C8 -0.1283 -0.0077 -0.0729
C9 0.0149 0.0050 -0.0947
C10 0.1061 0.0115 0.0114
C11 0.2412 0.0240 -0.0131
C12 0.2899 0.0300 -0.1445
N13 0.4252 0.0483 -0.1683
C14 0.1992 0.0227 -0.2505
C15 0.0636 0.0100 -0.2253
H16 -0.3585 0.0125 0.3658
H17 -0.2357 0.1000 0.2711
H18 -0.1932 -0.0283 -0.1576
H19 0.0698 0.0046 0.1130
H20 0.3110 0.0286 0.0695
H21 0.4865 0.0201 -0.0937
H22 0.4579 0.0182 -0.2585
H23 0.2354 0.0272 -0.3523
H24 -0.0057 0.0039 -0.3083

Displacements:
N1 0.0000 0.0000 0.0000
C2 0.0060 -0.0069 0.0016
C3 0.0000 0.0000 0.0000
C4 0.0000 0.0000 0.0000
O5 0.0000 0.0000 0.0000
O6 0.0000 0.0000 0.0000
N7 0.0000 0.0000 0.0000
C8 0.0000 0.0000 0.0000
C9 0.0000 0.0000 0.0000
C10 0.0000 0.0000 0.0000
C11 0.0000 0.0000 0.0000
C12 0.0000 0.0000 0.0000
N13 0.0000 0.0000 0.0000
C14 0.0000 0.0000 0.0000
C15 0.0000 0.0000 0.0000
H16 0.0000 0.0000 0.0000
H17 0.0000 0.0000 0.0000
H18 0.0000 0.0000 0.0000
H19 0.0000 0.0000 0.0000
H20 0.0000 0.0000 0.0000
H21 0.0000 0.0000 0.0000
H22 0.0000 0.0000 0.0000
H23 0.0000 0.0000 0.0000
H24 0.0000 0.0000 0.0000

Forces:
N1 9131 -10431 2430
C2 -10670 12180 -2790
C3 1213 -1400 239
C4 236 -120 99
O5 -73 16 -5
O6 -9 14 -17
N7 -17 -17 30
C8 11 -3 -33
C9 15 7 28
C10 -45 -12 -30
C11 47 2 22
C12 2 10 -28
N13 28 -12 32
C14 22 -3 2
C15 -42 -6 -9
H16 89 -110 18
H17 90 -136 28
H18 2 4 -2
H19 1 5 11
H20 -14 -2 -10
H21 -22 6 -24
H22 -6 2 0
H23 -1 0 0
H24 14 3 8

Work:
N1 0.0
C2 76.3
C3 0.0
C4 0.0
O5 0.0
O6 0.0
N7 0.0
C8 0.0
C9 0.0
C10 0.0
C11 0.0
C12 0.0
N13 0.0
C14 0.0
C15 0.0
H16 0.0
H17 0.0
H18 0.0
H19 0.0
H20 0.0
H21 0.0
H22 0.0
H23 0.0
H24 0.0

Sum of the work: 76.3 kJ/mol. Energy above the relaxed shape: 70.6 kJ/mol

C1=C(c2ccco2)[C@@H](C2CC2)CC1:

Positions:
C1 0.0509 -0.0834 0.1955
C2 0.0243 -0.0704 0.0580
C3 -0.0906 -0.1567 -0.0058
C4 -0.1270 -0.1530 -0.1337
C5 -0.2277 -0.2571 -0.1450
C6 -0.2406 -0.3065 -0.0218
O7 -0.1486 -0.2425 0.0650
C8 0.0890 0.0313 -0.0011
C9 0.0105 0.1608 -0.0232
C10 0.0568 0.2800 -0.1047
C11 -0.0644 0.2020 -0.1508
C12 0.2095 0.0658 0.0930
C13 0.1602 0.0158 0.2279
H14 0.0093 -0.1500 0.2595
H15 -0.0915 -0.0909 -0.2096
H16 -0.2804 -0.2849 -0.2243
H17 -0.2970 -0.3765 0.0295
H18 0.1275 0.0197 -0.1074
H19 -0.0510 0.1883 0.0754
H20 0.1493 0.2646 -0.1469
H21 0.0347 0.3801 -0.0644
H22 -0.1584 0.2379 -0.1417
H23 -0.0525 0.1292 -0.2345
H24 0.2447 0.1729 0.0921
H25 0.3085 -0.0034 0.0646
H26 0.1155 0.0904 0.2915
H27 0.2376 -0.0325 0.2896

Displacements:
C1 -0.0012 0.0024 0.0047
C2 0.0074 0.0028 -0.0039
C3 -0.0073 -0.0057 0.0010
C4 -0.0016 0.0016 0.0028
C5 -0.0016 -0.0013 -0.0010
C6 -0.0030 -0.0004 -0.0030
O7 0.0033 0.0014 -0.0012
C8 -0.0037 -0.0089 0.0036
C9 0.0036 -0.0033 -0.0049
C10 0.0011 0.0022 -0.0015
C11 -0.0019 0.0062 -0.0033
C12 -0.0009 0.0048 0.0003
C13 0.0007 0.0038 -0.0014
H14 0.0026 0.0057 -0.0001
H15 -0.0027 0.0019 0.0068
H16 0.0015 0.0018 0.0063
H17 0.0023 0.0062 0.0050
H18 -0.0010 0.0075 -0.0031
H19 -0.0047 -0.0034 0.0034
H20 0.0004 0.0012 0.0092
H21 -0.0032 0.0014 0.0048
H22 0.0020 -0.0030 0.0020
H23 -0.0056 0.0010 -0.0042
H24 0.0004 0.0085 -0.0016
H25 0.0146 -0.0015 0.0030
H26 -0.0023 -0.0032 0.0025
H27 -0.0008 0.0012 0.0006

Forces:
C1 1579 2368 -4959
C2 -5201 -6485 4733
C3 5542 5229 -397
C4 -1467 -1380 -828
C5 2072 1701 2498
C6 1342 668 1156
O7 -2940 -3230 1469
C8 4316 6118 -4747
C9 -2979 1319 2552
C10 -2194 70 1583
C11 3517 -2761 -552
C12 2416 -1327 -532
C13 15 -968 1172
H14 -1229 -1735 1697
H15 459 704 -797
H16 -1930 -986 -3028
H17 -972 -1153 393
H18 -142 -773 970
H19 1301 -431 -2040
H20 1680 -22 -1320
H21 406 -619 -185
H22 -2487 1283 314
H23 16 849 574
H24 -580 -1098 -127
H25 -2477 1688 484
H26 -8 707 170
H27 -56 264 -249

Work:
C1 9.8
C2 37.6
C3 35.3
C4 1.1
C5 4.0
C6 3.9
O7 8.0
C8 43.8
C9 13.8
C10 2.3
C11 11.0
C12 4.4
C13 2.7
H14 6.6
H15 2.7
H16 11.9
H17 3.7
H18 4.3
H19 5.8
H20 5.7
H21 1.5
H22 4.1
H23 0.8
H24 4.7
H25 18.6
H26 0.9
H27 -0.1

Sum of the work: 248.8 kJ/mol. Energy above the relaxed shape: 242.7 kJ/mol

CC#C/C=C/C=C/C=C/OC(F)(F)F:

Positions:
C1 -0.0685 -0.6256 -0.0582
C2 -0.0110 -0.4874 -0.0401
C3 0.0236 -0.3871 -0.0162
C4 0.0928 -0.2615 0.0063
C5 0.0182 -0.1346 0.0037
C6 0.0721 -0.0243 0.0169
C7 -0.0020 0.1069 0.0048
C8 0.0525 0.2315 0.0277
C9 -0.0075 0.3385 0.0238
O10 0.0480 0.4822 0.0404
C11 -0.0231 0.5803 0.0441
F12 0.0529 0.6810 0.0471
F13 -0.0824 0.5904 -0.0829
F14 -0.1391 0.5562 0.1262
H15 -0.1335 -0.6401 0.0422
H16 -0.1339 -0.6364 -0.1454
H17 0.0141 -0.7075 -0.0453
H18 0.1868 -0.2457 0.0070
H19 -0.0947 -0.1398 -0.0165
H20 0.1921 0.0066 0.0357
H21 -0.1145 0.0996 -0.0161
H22 0.1615 0.2379 0.0463
H23 -0.1141 0.3527 -0.0037

Displacements:
C1 0.0072 0.0008 -0.0072
C2 0.0073 0.0061 -0.0072
C3 -0.0043 -0.0044 0.0019
C4 0.0077 -0.0075 0.0065
C5 0.0038 0.0046 0.0097
C6 -0.0017 -0.0151 0.0048
C7 -0.0057 0.0010 -0.0020
C8 -0.0109 -0.0047 0.0027
C9 0.0008 -0.0099 0.0042
O10 -0.0069 0.0119 0.0023
C11 0.0015 0.0015 0.0133
F12 0.0029 -0.0044 -0.0034
F13 0.0020 0.0008 0.0052
F14 -0.0178 -0.0205 0.0035
H15 0.0132 0.0088 0.0138
H16 -0.0059 -0.0034 0.0008
H17 0.0119 -0.0050 0.0042
H18 -0.0049 0.0037 -0.0118
H19 -0.0025 0.0040 0.0087
H20 0.0115 0.0119 0.0046
H21 -0.0114 -0.0023 -0.0040
H22 -0.0083 -0.0049 0.0027
H23 0.0007 0.0004 -0.0052

Forces:
C1 369 -262 3264
C2 -6273 -16903 -3911
C3 7122 16434 3660
C4 -9079 1508 -607
C5 -4163 -11727 -1325
C6 5358 14455 1059
C7 -1222 -5311 -141
C8 6730 -3970 761
C9 -6085 9784 -795
O10 4840 -9515 1184
C11 -6197 80 -3479
F12 288 3277 2248
F13 -991 611 315
F14 2247 1886 -429
H15 1091 141 -2330
H16 467 -73 253
H17 -1488 1529 -745
H18 6418 116 291
H19 1686 -7 430
H20 -3056 -1602 -417
H21 1622 86 290
H22 -532 -260 49
H23 851 -274 373

Work:
C1 10.5
C2 60.4
C3 48.0
C4 42.6
C5 41.3
C6 111.1
C7 -1.0
C8 26.3
C9 52.5
O10 72.0
C11 27.7
F12 10.6
F13 -0.1
F14 40.1
H15 8.3
H16 1.2
H17 14.2
H18 17.2
H19 0.3
H20 28.1
H21 9.9
H22 -2.9
H23 0.7

Sum of the work: 619.0 kJ/mol. Energy above the relaxed shape: 617.4 kJ/mol

C#C[C@@H]1CC[C@H](N)C1:

Positions:
C1 0.0167 0.3365 0.0920
C2 0.0445 0.2229 0.0645
C3 0.0658 0.0885 0.0310
C4 0.0432 0.0475 -0.1187
C5 0.0532 -0.0959 -0.1137
C6 -0.0273 -0.1390 0.0234
N7 -0.1597 -0.1558 -0.0297
C8 -0.0220 -0.0143 0.1165
H9 -0.0186 0.4505 0.1082
H10 0.1723 0.0583 0.0645
H11 -0.0371 0.0816 -0.1357
H12 0.1305 0.0877 -0.1843
H13 0.0277 -0.1584 -0.2180
H14 0.1598 -0.1251 -0.0894
H15 0.0093 -0.2372 0.0711
H16 -0.1769 -0.2439 -0.0819
H17 -0.2272 -0.1546 0.0401
H18 -0.1032 0.0206 0.1381
H19 0.0338 -0.0343 0.1999

Displacements:
C1 0.0037 -0.0013 0.0034
C2 0.0031 -0.0002 0.0003
C3 -0.0081 0.0043 -0.0030
C4 -0.0123 0.0025 -0.0055
C5 -0.0064 0.0112 -0.0082
C6 -0.0003 0.0014 0.0068
N7 0.0068 -0.0037 -0.0031
C8 -0.0088 0.0040 0.0065
H9 -0.0070 0.0117 -0.0017
H10 -0.0064 -0.0091 0.0043
H11 0.0055 0.0034 0.0117
H12 -0.0011 -0.0006 -0.0067
H13 0.0048 -0.0022 -0.0225
H14 -0.0025 0.0153 -0.0010
H15 0.0003 -0.0060 0.0051
H16 0.0016 -0.0088 0.0014
H17 0.0000 0.0081 -0.0136
H18 0.0087 -0.0037 0.0099
H19 0.0032 0.0096 -0.0063

Forces:
C1 -1301 4126 501
C2 -428 1195 106
C3 1792 -2889 590
C4 12060 -1492 2599
C5 1129 -4700 307
C6 497 -864 -1815
N7 -703 -726 -1386
C8 8532 -3300 -5381
H9 1192 -3512 -393
H10 -1268 587 -858
H11 -10557 4337 -3184
H12 -1779 -194 944
H13 180 1540 2889
H14 -758 375 -571
H15 3 1536 -554
H16 644 921 477
H17 -1424 59 1487
H18 -8890 3575 2089
H19 1080 -571 2153

Work:
C1 4.2
C2 0.8
C3 14.4
C4 83.2
C5 31.2
C6 6.9
N7 -1.1
C8 61.6
H9 24.4
H10 0.5
H11 40.3
H12 2.1
H13 33.8
H14 -4.1
H15 6.0
H16 3.2
H17 9.9
H18 34.9
H19 7.8

Sum of the work: 359.9 kJ/mol. Energy above the relaxed shape: 339.2 kJ/mol